Enthalpies of isomers, calculated (isolated molecules, 298.15 K):

C6H10N2O (±0.8 kJ/mol)

| isomer | enthalpy above the lowest of these (kJ/mol) |
| --- | --- |
| CN(C)C/C(O)=C\C#N | 0.0 |
| CN(C)C/C(O)=C/C#N | 6.1 |

C9H9F4N3OS (±1.2 kJ/mol)

| isomer | enthalpy above the lowest of these (kJ/mol) |
| --- | --- |
| C[C@](/C=N/O)(CS)c1nncc(C(F)(F)F)c1F | 0.0 |
| C[C@](/C=N\O)(CS)c1nncc(C(F)(F)F)c1F | 4.7 |

C14H16N2O2 (±1.2 kJ/mol)

| isomer | enthalpy above the lowest of these (kJ/mol) |
| --- | --- |
| O[C@H](c1nc2cnccc2o1)[C@H]1CC[C@@H]2C[C@@H]2C1 | 0.0 |
| O[C@H](c1nc2cnccc2o1)[C@@H]1CC[C@H]2C[C@H]2C1 | 0.1 |
| O[C@H](c1nc2cnccc2o1)[C@H]1CC[C@@H]2C[C@H]2C1 | 114.2 |
| O[C@H](c1nc2cnccc2o1)[C@H]1CC[C@H]2C[C@@H]2C1 | 120.3 |

C13H16N2O4S (±4 kJ/mol)

| isomer | enthalpy above the lowest of these (kJ/mol) |
| --- | --- |
| COC(=O)c1ccnc(NC(C)=O)c1O[C@H]1CCCS1 | 0.0 |
| COCOc1c(C)ccc2cnc(S(C)(=O)=O)c(N)c12 | 102.9 |
| C=C(CCO)[C@H]1COS[C@H]1CC(=O)c1cncc(O)n1 | 191.5 |
| CO[C@H]1C[C@@]2(C=O)CSCN[C@@]12CC(=O)c1cnco1 | 236.6 |
| CNc1cc(Oc2c([N+](=O)[O-])coc2C(C)(C)C)cs1 | 449.5 |

C11H11F4NO (±3 kJ/mol)

| isomer | enthalpy above the lowest of these (kJ/mol) |
| --- | --- |
| O=CN(CCF)Cc1ccc(C(F)(F)F)cc1 | 0.0 |
| CO/C(CC(F)(F)F)=N/Cc1ccc(F)cc1 | 61.0 |

C6H8N2S (±0.8 kJ/mol)

| isomer | enthalpy above the lowest of these (kJ/mol) |
| --- | --- |
| N/C=N/Cc1cccs1 | 0.0 |
| N/C=N\Cc1cccs1 | 3.5 |

C12H13FO (±1 kJ/mol)

| isomer | enthalpy above the lowest of these (kJ/mol) |
| --- | --- |
| C=C(C)[C@H](O)/C=C/c1ccc(F)cc1 | 0.0 |
| C=C(C)[C@H](O)/C=C\c1ccc(F)cc1 | 8.0 |

C8H17NO (±0.8 kJ/mol)

| isomer | enthalpy above the lowest of these (kJ/mol) |
| --- | --- |
| NC[C@@H]1CC[C@@H](CO)CC1 | 0.0 |
| NC[C@@H]1CC[C@H](CO)CC1 | 6.3 |